**Computed geometry and vibrations (isolated molecules, Å, at the energy minimum)**

**O=C(OCO)c1cncc2nsnc12, C7H5N3O3S**

19
C7H5N3O3S
C -0.5341 -1.2635 0.1286
H -0.4325 3.2642 1.2971
O 0.0588 1.2729 1.2901
C 0.2516 1.2009 -0.0247
C 0.3922 -0.3840 -1.8815
N -0.9908 -1.3329 1.3925
C 0.0275 -0.1600 -0.5760
H -0.0270 2.5022 2.8743
O 0.5904 2.1429 -0.7078
C -0.6649 -2.4974 -0.5758
C 0.2449 2.5991 1.8310
C -0.2386 -2.5920 -1.9265
N 0.2719 -1.5666 -2.5569
H 0.8182 0.4349 -2.4431
O 1.5561 3.0146 1.7603
H -0.3333 -3.5289 -2.4605
N -1.2113 -3.4873 0.1525
S -1.5104 -2.8405 1.5898
H 1.7314 3.2214 0.8367

Harmonic vibrations (cm^-1): 23, 65, 105, 143, 170, 194, 250, 286, 309, 380, 456, 466, 514, 549, 554, 585, 600, 639, 734, 777, 809, 825, 858, 882, 933, 935, 944, 992, 1034, 1078, 1120, 1142, 1224, 1275, 1309, 1335, 1361, 1377, 1422, 1433, 1463, 1490, 1521, 1570, 1623, 1753, 3076, 3184, 3185, 3211, 3799
Zero-point energy: 334.7 kJ/mol
Entropy at 298.15 K (vibrations below 60 cm^-1 counted as 60): 442.8 J/(mol K)
Rotational constants (GHz): 1.105, 0.441, 0.322

**COc1ccc2nc(O)[nH]c2c1, C8H8N2O2**

20
C8H8N2O2
H 1.8877 -2.2646 -1.1154
C 0.2750 0.0040 0.8286
C -0.6113 0.5874 -0.0730
H -1.2915 1.3687 0.2276
H 2.5922 -1.2820 3.8828
N 1.9296 -1.3949 1.5962
C -0.5610 0.1014 -1.3753
H 0.0543 0.8991 2.7795
O -1.3540 0.5598 -2.3857
H -2.8060 1.8074 -2.9790
H -1.7706 2.4721 -1.6976
C 0.3343 -0.9181 -1.7432
N 0.5007 0.2341 2.1768
C 1.1731 -1.0125 0.4854
H -2.9917 1.2344 -1.3074
C 1.2025 -1.4817 -0.8259
H 0.3217 -1.2477 -2.7715
C -2.2778 1.5755 -2.0602
O 1.9042 -0.6123 3.8142
C 1.4887 -0.6301 2.5431

Harmonic vibrations (cm^-1): 80, 118, 197, 211, 254, 298, 313, 379, 411, 420, 432, 447, 491, 547, 592, 631, 707, 724, 759, 786, 819, 831, 874, 960, 966, 1039, 1078, 1130, 1179, 1183, 1201, 1225, 1246, 1272, 1320, 1350, 1370, 1474, 1498, 1506, 1519, 1529, 1562, 1626, 1646, 1689, 3014, 3079, 3155, 3201, 3216, 3221, 3686, 3818
Zero-point energy: 408.4 kJ/mol
Entropy at 298.15 K (vibrations below 60 cm^-1 counted as 60): 403.5 J/(mol K)
Rotational constants (GHz): 2.671, 0.554, 0.460

**C=C[C@@H](OC(=O)CCCO)C1CCC1, C11H18O3**

32
C11H18O3
C 0.7049 -2.4474 0.1350
H -2.7970 1.9459 1.4631
H 1.4791 1.8397 -0.5000
H 0.9134 -2.5729 -0.9285
C -2.5384 0.8163 -0.2937
O 0.4452 -4.0002 2.5848
C 1.8559 -2.9643 0.9822
C -1.0459 0.7880 -0.2803
H -0.6614 1.2004 0.6526
H -4.3436 1.4816 0.5645
C -0.6605 3.0602 -1.5115
H 0.7597 3.1690 -3.1734
H 2.1364 -3.9568 0.6282
H -1.4913 3.4424 -2.0998
C 1.0694 1.7801 -1.5070
C 0.7691 3.1805 -2.0847
H -0.2079 -3.0067 0.3378
H 1.3822 4.0105 -1.7429
H 1.6759 1.0980 -2.0989
H -3.0173 0.3138 -1.1266
C -3.2657 1.4479 0.6246
H 2.7216 -2.3111 0.8710
C 1.5114 -3.0626 2.4525
C 0.4178 -0.9851 0.3543
O -0.6530 -0.6049 -0.3636
H 2.3878 -3.4014 3.0109
H -0.7182 3.4744 -0.5041
O 1.0555 -0.2465 1.0640
H -0.7996 1.0650 -2.3840
H 1.2158 -2.0837 2.8334
H 0.1552 -4.0006 3.4975
C -0.4562 1.5304 -1.4573

Harmonic vibrations (cm^-1): 20, 34, 52, 58, 74, 79, 109, 144, 174, 190, 229, 255, 271, 293, 342, 369, 408, 449, 471, 531, 584, 636, 679, 697, 788, 808, 821, 881, 912, 934, 940, 945, 950, 962, 966, 996, 1013, 1019, 1063, 1077, 1093, 1108, 1112, 1172, 1186, 1202, 1209, 1224, 1243, 1251, 1259, 1262, 1273, 1278, 1290, 1309, 1322, 1329, 1343, 1394, 1406, 1416, 1455, 1466, 1468, 1476, 1484, 1492, 1519, 1536, 1697, 1782, 3022, 3049, 3053, 3057, 3064, 3068, 3072, 3076, 3087, 3105, 3114, 3118, 3125, 3137, 3146, 3161, 3240, 3864
Zero-point energy: 728.7 kJ/mol
Entropy at 298.15 K (vibrations below 60 cm^-1 counted as 60): 531.0 J/(mol K)
Rotational constants (GHz): 1.170, 0.335, 0.283

**CC[C@@H]1C[C@@H](CN)CCC1=O, C9H17NO**

28
C9H17NO
C -1.3597 0.8093 -1.4367
H -3.2161 1.7741 -1.9966
H 1.9852 0.2116 -0.7221
C -0.3161 0.9812 1.5834
C 0.5769 -1.0162 0.3190
H 1.7623 -3.9046 1.5020
H -0.4435 -1.3902 0.1702
H 0.3576 -0.8834 2.4591
H 0.8928 -0.6529 -1.7914
H 0.2203 -3.6390 1.0796
C 1.5049 -2.2224 0.3615
H 0.4967 1.8538 -1.6520
H 2.5090 -1.8835 0.6270
C 0.0010 1.8537 0.3917
H -1.2641 0.2844 -2.3902
C -2.2340 2.0434 -1.6114
O 0.2121 3.0438 0.4974
H 1.6422 0.1106 1.7945
H 1.5686 -2.6568 -0.6437
C 0.9442 -0.1028 -0.8481
H -1.7758 2.7458 -2.3072
H -2.3748 2.5687 -0.6670
H -0.2409 1.5885 2.4827
N 1.0704 -3.1787 1.3782
C 0.0561 1.1446 -0.9486
H -1.8401 0.1113 -0.7486
C 0.6159 -0.2322 1.6263
H -1.3510 0.6376 1.4909

Harmonic vibrations (cm^-1): 60, 74, 91, 135, 157, 184, 217, 236, 264, 287, 323, 386, 440, 452, 470, 536, 599, 704, 746, 796, 810, 836, 876, 901, 944, 956, 1003, 1006, 1036, 1060, 1067, 1081, 1101, 1130, 1152, 1162, 1193, 1221, 1272, 1280, 1289, 1296, 1316, 1336, 1343, 1354, 1374, 1380, 1398, 1406, 1425, 1429, 1475, 1490, 1499, 1508, 1508, 1511, 1516, 1660, 1764, 2979, 2996, 3013, 3019, 3030, 3035, 3040, 3055, 3057, 3063, 3078, 3110, 3116, 3117, 3120, 3505, 3592
Zero-point energy: 666.6 kJ/mol
Entropy at 298.15 K (vibrations below 60 cm^-1 counted as 60): 447.3 J/(mol K)
Rotational constants (GHz): 1.886, 0.665, 0.578

**CC[C@@H]1C[C@H](CN)CCC1=O, C9H17NO**

28
C9H17NO
H -2.8287 1.4292 0.3478
H 2.6295 0.7315 0.9052
H 0.7665 0.4310 -1.3339
C 0.5049 0.5855 0.8011
H 0.2628 -3.6021 -1.2222
C 1.7696 1.3808 1.0839
C -0.7304 1.4618 0.6926
H -2.7864 -0.7349 -0.9738
C -0.5366 -1.8996 -2.0160
O -0.6900 2.6727 0.7410
C 0.6004 -0.2456 -0.4874
H 0.6857 -3.3606 -2.7680
H 1.7941 1.1154 3.2313
C 1.8250 1.9278 2.5035
N 0.5318 -2.8888 -1.8875
H 2.7427 2.4894 2.6721
C -1.8777 -0.1487 -0.8260
C -2.0161 0.7112 0.4336
H -0.2858 -1.2398 -2.8497
H 1.4656 -0.9051 -0.4344
H -2.2131 0.0608 1.2907
H 1.8325 2.2023 0.3684
H 0.9845 2.5917 2.6945
C -0.6599 -1.0632 -0.7502
H -0.8027 -1.7509 0.0946
H -1.7758 0.5064 -1.6968
H -1.5141 -2.3440 -2.2415
H 0.3220 -0.1143 1.6269

Harmonic vibrations (cm^-1): 64, 91, 107, 133, 158, 179, 213, 234, 255, 296, 352, 366, 414, 467, 476, 506, 583, 708, 732, 791, 829, 852, 884, 910, 942, 960, 1008, 1014, 1044, 1048, 1083, 1097, 1110, 1134, 1148, 1158, 1191, 1196, 1257, 1272, 1283, 1298, 1310, 1334, 1338, 1358, 1377, 1391, 1400, 1410, 1415, 1430, 1480, 1486, 1495, 1506, 1508, 1517, 1519, 1660, 1769, 2975, 2980, 2992, 3012, 3021, 3033, 3036, 3037, 3058, 3075, 3081, 3100, 3108, 3119, 3131, 3503, 3590
Zero-point energy: 666.3 kJ/mol
Entropy at 298.15 K (vibrations below 60 cm^-1 counted as 60): 444.8 J/(mol K)
Rotational constants (GHz): 1.757, 0.688, 0.532